Conformers, calculated (gas phase, atoms numbered as in the SMILES, hydrogens last, from a machine-learned potential, ±0.4 kJ/mol)

CC(C)N(C(=O)c1ccccc1)[C@@]1([N+](=O)[O-])CCSCCN1

| conformer | shape | relative energy (kJ/mol) |
| --- | --- | --- |
| 1 | C1-C2-N4-C5 53°; C2-N4-C5-O6 26°; N4-C5-C7-C8 53°; C2-N4-C13-N14 66°; N4-C13-N14-O15 -150°; hydrogen bond N22-H···O15 2.07 Å | 0.0 |
| 2 | C1-C2-N4-C5 54°; C2-N4-C5-O6 23°; N4-C5-C7-C8 53°; C2-N4-C13-N14 -46°; N4-C13-N14-O15 92° | 3.2 |
| 3 | C1-C2-N4-C5 -28°; C2-N4-C5-O6 127°; N4-C5-C7-C8 144°; C2-N4-C13-N14 53°; N4-C13-N14-O15 65° | 5.7 |
| 4 | C1-C2-N4-C5 88°; C2-N4-C5-O6 -140°; N4-C5-C7-C8 43°; C2-N4-C13-N14 -157°; N4-C13-N14-O15 42°; hydrogen bond N22-H···O6 2.15 Å | 11.9 |
| 5 | C1-C2-N4-C5 166°; C2-N4-C5-O6 38°; N4-C5-C7-C8 -163°; C2-N4-C13-N14 82°; N4-C13-N14-O15 -145°; hydrogen bond N22-H···O15 2.05 Å | 13.3 |

CC(C)N(C(=O)c1cnns1)c1cnncn1

| conformer | shape | relative energy (kJ/mol) |
| --- | --- | --- |
| 1 | C1-C2-N4-C5 142°; C2-N4-C5-O6 -12°; N4-C5-C7-C8 -43°; C2-N4-C12-C13 131° | 0.0 |
| 2 | C1-C2-N4-C5 74°; C2-N4-C5-O6 -16°; N4-C5-C7-C8 -33°; C2-N4-C12-C13 135° | 0.2 |
| 3 | C1-C2-N4-C5 71°; C2-N4-C5-O6 -9°; N4-C5-C7-C8 -34°; C2-N4-C12-C13 -53° | 3.5 |
| 4 | C1-C2-N4-C5 -149°; C2-N4-C5-O6 2°; N4-C5-C7-C8 156°; C2-N4-C12-C13 -77° | 3.9 |
| 5 | C1-C2-N4-C5 -95°; C2-N4-C5-O6 150°; N4-C5-C7-C8 139°; C2-N4-C12-C13 162° | 6.6 |

CC(C)N(C(=O)c1ncc[nH]1)c1ccncn1

| conformer | shape | relative energy (kJ/mol) |
| --- | --- | --- |
| 1 | C1-C2-N4-C5 145°; C2-N4-C5-O6 178°; N4-C5-C7-N8 0°; C2-N4-C12-C13 137° | 0.0 |
| 2 | C1-C2-N4-C5 148°; C2-N4-C5-O6 -9°; N4-C5-C7-N8 -12°; C2-N4-C12-C13 119° | 0.5 |
| 3 | C1-C2-N4-C5 147°; C2-N4-C5-O6 -3°; N4-C5-C7-N8 10°; C2-N4-C12-C13 83° | 0.6 |
| 4 | C1-C2-N4-C5 57°; C2-N4-C5-O6 7°; N4-C5-C7-N8 15°; C2-N4-C12-C13 62° | 3.2 |

CC(C)N(C)/C(=N/c1nnns1)n1cnnn1

| conformer | shape | relative energy (kJ/mol) |
| --- | --- | --- |
| 1 | C1-C2-N4-C5 53°; C2-N4-C6-N7 170°; C6-N7-C8-N9 55°; N4-C6-N13-C14 116° | 0.0 |
| 2 | C1-C2-N4-C5 45°; C2-N4-C6-N7 -5°; C6-N7-C8-N9 58°; N4-C6-N13-C14 119° | 1.7 |
| 3 | C1-C2-N4-C5 78°; C2-N4-C6-N7 12°; C6-N7-C8-N9 36°; N4-C6-N13-C14 -138° | 4.3 |
| 4 | C1-C2-N4-C5 -104°; C2-N4-C6-N7 -7°; C6-N7-C8-N9 57°; N4-C6-N13-C14 117° | 10.1 |

CC(C)N(C)[C@@H]1CCc2ccsc21

| conformer | shape | relative energy (kJ/mol) |
| --- | --- | --- |
| 1 | C1-C2-N4-C5 172°; C2-N4-C6-C7 -175° | 0.0 |
| 2 | C1-C2-N4-C5 77°; C2-N4-C6-C7 -145° | 2.3 |
| 3 | C1-C2-N4-C5 179°; C2-N4-C6-C7 -67° | 2.7 |
| 4 | C1-C2-N4-C5 -78°; C2-N4-C6-C7 -85° | 3.1 |
| 5 | C1-C2-N4-C5 43°; C2-N4-C6-C7 62° | 4.1 |

CC(C)N(C)c1ncco1

| conformer | shape | relative energy (kJ/mol) |
| --- | --- | --- |
| 1 | C1-C2-N4-C5 -64°; C2-N4-C6-N7 -14° | 0.0 |
| 2 | C1-C2-N4-C5 54°; C2-N4-C6-N7 -156° | 0.5 |
| 3 | C1-C2-N4-C5 85°; C2-N4-C6-N7 -15° | 5.0 |